Calculated reaction thermochemistry (isolated molecules, 298.15 K, ±0.6 kcal/mol):

reaction	type	reaction enthalpy (kcal/mol)	Gibbs energy of reaction (kcal/mol)
c1csc(C2=NOCC2)c1 + O[N+](=O)[O-] = O=[N+]([O-])c1ccc(C2=NOCC2)s1 + O	nitration of the aromatic ring with nitric acid	-25.9	-24.5
c1csc(C2=NOCC2)c1 + ClCl = Clc1ccc(C2=NOCC2)s1 + Cl	chlorination of the aromatic ring	-25.4	-25.0
BrN1CCCO1 + ClCl = ClC1CCON1Br + Cl	chlorination of a saturated carbon	-28.6	-28.1
BrN1CCCO1 + ClCl = ClC1CCN(Br)O1 + Cl	chlorination of a saturated carbon	-30.1	-29.5
C#CCN1CCCO1 + ClCl = C#CCN1CCC(Cl)O1 + Cl	chlorination of a saturated carbon	-33.3	-32.6
C#CCN1CCCO1 + [H][H] = C=CCN1CCCO1	hydrogenation of the C#C bond to C=C	-41.9	-33.1
C#CN1CCCO1 + ClCl = C#CN1CC(Cl)CO1 + Cl	chlorination of a saturated carbon	-27.9	-27.1
C#CN1CCCO1 + ClCl = C#CN1CCC(Cl)O1 + Cl	chlorination of a saturated carbon	-31.5	-30.8